## Calculated vibrations of C[Si](C)(C)[C@H](O)/C=C/C(=O)[C@H]1CO1, C9H16O3Si (gas phase, harmonic)

Harmonic vibrations (cm^-1): 22, 32, 56, 84, 103, 128, 137, 146, 154, 161, 168, 198, 208, 226, 245, 251, 293, 320, 329, 364, 485, 574, 599, 634, 681, 684, 706, 707, 726, 769, 777, 857, 866, 870, 875, 883, 892, 923, 945, 993, 1025, 1098, 1115, 1141, 1160, 1171, 1209, 1259, 1285, 1286, 1290, 1297, 1317, 1342, 1375, 1402, 1455, 1461, 1462, 1467, 1471, 1479, 1526, 1666, 1741, 2973, 3028, 3031, 3031, 3109, 3111, 3112, 3113, 3114, 3121, 3123, 3152, 3174, 3204, 3212, 3796
Zero-point energy: 616 kJ/mol
Entropy at 298.15 K (vibrations below 60 cm^-1 counted as 60): 550.2 J/(mol K)
Rotational constants (GHz): 1.254, 0.330, 0.313